## Bond lengths and angles, calculated (gas phase, atoms numbered as in the SMILES, hydrogens last)

### COC(=O)C/C(=N\Cc1ccc(C)cc1)OC

bond: length (Å)
- C1-O2: 1.432
- O2-C3: 1.342
- C3=O4: 1.201
- C3-C5: 1.513
- C5-C6: 1.501
- C6=N7: 1.267
- N7-C8: 1.460
- C8-C9: 1.509
- C9:C10: 1.396
- C10:C11: 1.385
- C11:C12: 1.397
- C12-C13: 1.503
- C12:C14: 1.391
- C14:C15: 1.394
- C6-O16: 1.344
- O16-C17: 1.425
- C15:C9: 1.390
- C1-H18: 1.088
- C1-H19: 1.087
- C1-H20: 1.084
- C5-H21: 1.087
- C5-H22: 1.090
- C8-H23: 1.090
- C8-H24: 1.094
- C10-H25: 1.082
- C11-H26: 1.083
- C13-H27: 1.089
- C13-H28: 1.088
- C13-H29: 1.091
- C14-H30: 1.083
- C15-H31: 1.083
- C17-H32: 1.085
- C17-H33: 1.088
- C17-H34: 1.088

angle: value (degrees)
- C1-O2-C3: 114.1
- O2-C3-O4: 124.1
- O2-C3-C5: 110.2
- O4-C3-C5: 125.7
- C3-C5-C6: 111.5
- C5-C6-N7: 128.7
- C5-C6-O16: 110.2
- N7-C6-O16: 121.2
- C6-N7-C8: 118.6
- N7-C8-C9: 112.9
- C8-C9-C10: 120.3
- C8-C9-C15: 121.2
- C10-C9-C15: 118.5
- C9-C10-C11: 120.6

### COC(=O)C/C(=N/Cc1ccco1)OC

bond: length (Å)
- C1-O2: 1.434
- O2-C3: 1.339
- C3=O4: 1.203
- C3-C5: 1.510
- C5-C6: 1.501
- C6=N7: 1.266
- N7-C8: 1.452
- C8-C9: 1.487
- C9:C10: 1.354
- C10:C11: 1.435
- C11:C12: 1.353
- C12:O13: 1.363
- C6-O14: 1.354
- O14-C15: 1.424
- O13:C9: 1.362
- C1-H16: 1.087
- C1-H17: 1.083
- C1-H18: 1.086
- C5-H19: 1.087
- C5-H20: 1.090
- C8-H21: 1.094
- C8-H22: 1.094
- C10-H23: 1.074
- C11-H24: 1.075
- C12-H25: 1.074
- C15-H26: 1.090
- C15-H27: 1.087
- C15-H28: 1.084

angle: value (degrees)
- C1-O2-C3: 114.4
- O2-C3-O4: 123.9
- O2-C3-C5: 110.4
- O4-C3-C5: 125.7
- C3-C5-C6: 112.8
- C5-C6-N7: 118.9
- C5-C6-O14: 120.3
- N7-C6-O14: 120.8
- C6-N7-C8: 116.6
- N7-C8-C9: 109.4
- C8-C9-C10: 133.7
- C8-C9-O13: 115.9
- C10-C9-O13: 110.5
- C9-C10-C11: 106.1

### COC(=O)C/N=C(/CC#N)OC

bond: length (Å)
- C1-O2: 1.432
- O2-C3: 1.340
- C3=O4: 1.203
- C3-C5: 1.516
- C5-N6: 1.447
- N6=C7: 1.265
- C7-C8: 1.509
- C8-C9: 1.463
- C9#N10: 1.156
- C7-O11: 1.350
- O11-C12: 1.428
- C1-H13: 1.087
- C1-H14: 1.084
- C1-H15: 1.087
- C5-H16: 1.087
- C5-H17: 1.092
- C8-H18: 1.086
- C8-H19: 1.091
- C12-H20: 1.089
- C12-H21: 1.084
- C12-H22: 1.089

angle: value (degrees)
- C1-O2-C3: 114.5
- O2-C3-O4: 123.9
- O2-C3-C5: 109.9
- O4-C3-C5: 126.2
- C3-C5-N6: 111.9
- C5-N6-C7: 116.1
- N6-C7-C8: 118.7
- N6-C7-O11: 122.5
- C8-C7-O11: 118.8
- C7-C8-C9: 112.7
- C8-C9-N10: 179.2
- C7-O11-C12: 118.1

### COC(=O)C/N=C(\CC#N)OC

bond: length (Å)
- C1-O2: 1.434
- O2-C3: 1.336
- C3=O4: 1.205
- C3-C5: 1.516
- C5-N6: 1.444
- N6=C7: 1.264
- C7-C8: 1.516
- C8-C9: 1.462
- C9#N10: 1.156
- C7-O11: 1.340
- O11-C12: 1.430
- C1-H13: 1.087
- C1-H14: 1.083
- C1-H15: 1.086
- C5-H16: 1.086
- C5-H17: 1.096
- C8-H18: 1.088
- C8-H19: 1.087
- C12-H20: 1.084
- C12-H21: 1.087
- C12-H22: 1.087

angle: value (degrees)
- C1-O2-C3: 114.6
- O2-C3-O4: 124.0
- O2-C3-C5: 110.7
- O4-C3-C5: 125.2
- C3-C5-N6: 112.3
- C5-N6-C7: 119.3
- N6-C7-C8: 128.6
- N6-C7-O11: 121.5
- C8-C7-O11: 109.9
- C7-C8-C9: 111.8
- C8-C9-N10: 179.2
- C7-O11-C12: 115.5

### COC(=O)C/N=C(\CCl)OC

bond: length (Å)
- C1-O2: 1.433
- O2-C3: 1.339
- C3=O4: 1.204
- C3-C5: 1.516
- C5-N6: 1.444
- N6=C7: 1.267
- C7-C8: 1.503
- C8-Cl9: 1.789
- C7-O10: 1.341
- O10-C11: 1.428
- C1-H12: 1.083
- C1-H13: 1.087
- C1-H14: 1.087
- C5-H15: 1.087
- C5-H16: 1.096
- C8-H17: 1.083
- C8-H18: 1.082
- C11-H19: 1.084
- C11-H20: 1.087
- C11-H21: 1.087

angle: value (degrees)
- C1-O2-C3: 114.5
- O2-C3-O4: 123.9
- O2-C3-C5: 110.8
- O4-C3-C5: 125.3
- C3-C5-N6: 112.1
- C5-N6-C7: 118.5
- N6-C7-C8: 128.5
- N6-C7-O10: 121.3
- C8-C7-O10: 110.2
- C7-C8-Cl9: 109.8
- C7-O10-C11: 115.4

### COC(=O)C/N=C(/CN)OC

bond: length (Å)
- C1-O2: 1.431
- O2-C3: 1.344
- C3=O4: 1.202
- C3-C5: 1.515
- C5-N6: 1.445
- N6=C7: 1.266
- C7-C8: 1.512
- C8-N9: 1.447
- C7-O10: 1.358
- O10-C11: 1.423
- C1-H12: 1.087
- C1-H13: 1.087
- C1-H14: 1.084
- C5-H15: 1.093
- C5-H16: 1.088
- C8-H17: 1.091
- C8-H18: 1.092
- N9-H19: 1.012
- N9-H20: 1.012
- C11-H21: 1.085
- C11-H22: 1.089
- C11-H23: 1.089

angle: value (degrees)
- C1-O2-C3: 114.4
- O2-C3-O4: 123.7
- O2-C3-C5: 109.9
- O4-C3-C5: 126.5
- C3-C5-N6: 112.2
- C5-N6-C7: 116.5
- N6-C7-C8: 120.7
- N6-C7-O10: 120.9
- C8-C7-O10: 118.3
- C7-C8-N9: 115.2
- C7-O10-C11: 118.7